## Enthalpies of isomers (calculated, isolated molecules, 298.15 K, ±0.4 kcal/mol)

### C14H25N3O3S

| isomer | enthalpy above the lowest of these (kcal/mol) |
| --- | --- |
| CC(C)[C@@]1(CCO)CCCC[C@H]1NS(=O)(=O)c1cc[nH]n1 | 0.0 |
| CC(C)[C@@]1(CCO)CCCC[C@@H]1NS(=O)(=O)c1cc[nH]n1 | 3.1 |

### C6H11NO3

| isomer | enthalpy above the lowest of these (kcal/mol) |
| --- | --- |
| CC(=O)C[C@@H](CO)C(N)=O | 0.0 |
| NC(=O)C[C@@H](CO)[C@@H]1CO1 | 30.7 |
| CC(C)[C@@H](CC(=O)O)N=O | 49.2 |
| CC[C@@H](COC(C)=O)N=O | 58.6 |
| CC(=O)[C@@H](CCCO)N=O | 72.2 |
| CO[C@@H](CCC(C)=O)N=O | 77.5 |
| C=C(C)C[C@@H](CO)[N+](=O)[O-] | 87.0 |
| COC[C@@H](C[C@@H]1CO1)N=O | 110.0 |

### C6H8O2S

| isomer | enthalpy above the lowest of these (kcal/mol) |
| --- | --- |
| C=C/C=C(\S)C(=O)OC | 0.0 |
| CCOc1csc(O)c1 | 1.6 |
| C=C(/C=C/S)C(=O)OC | 3.3 |
| CSC#CCCC(=O)O | 8.9 |
| COCc1ccc(S)o1 | 12.9 |
| COc1cscc1OC | 13.5 |
| C=C[C@@H](O)S/C=C/C=O | 18.3 |
| C=C(C=O)CO/C=C\S | 24.1 |